Bond dissociation enthalpy by substituent (calculated, isolated molecules, 298.15 K, from a machine-learned potential, ±0.019 eV):

substituent      molecule            product                      bond dissociation enthalpy (eV)
vinyl            C=CCNCC1CC1         C=C[CH]NCC1CC1 + [H]         3.352
carboxy          O=C(O)CNCC1CC1      O=C(O)[CH]NCC1CC1 + [H]      3.442
ethynyl          C#CCNCC1CC1         C#C[CH]NCC1CC1 + [H]         3.526
cyano            N#CCNCC1CC1         N#C[CH]NCC1CC1 + [H]         3.597
carbamoyl        NC(=O)CNCC1CC1      NC(=O)[CH]NCC1CC1 + [H]      3.730
methylsulfonyl   CS(=O)(=O)CNCC1CC1  CS(=O)(=O)[CH]NCC1CC1 + [H]  3.821
mercapto         SCNCC1CC1           S[CH]NCC1CC1 + [H]           3.902
acetamido        CC(=O)NCNCC1CC1     CC(=O)N[CH]NCC1CC1 + [H]     3.912
cyclopropyl      C1CC1CNCC1CC1       [CH](NCC1CC1)C1CC1 + [H]     3.948
aminomethyl      NCCNCC1CC1          NC[CH]NCC1CC1 + [H]          3.971
isopropyl        CC(C)CNCC1CC1       CC(C)[CH]NCC1CC1 + [H]       3.981
dimethylamino    CN(C)CNCC1CC1       CN(C)[CH]NCC1CC1 + [H]       3.989
trifluoromethyl  FC(F)(F)CNCC1CC1    FC(F)(F)[CH]NCC1CC1 + [H]    3.989
H                CNCC1CC1            [CH2]NCC1CC1 + [H]           4.003
ethyl            CCCNCC1CC1          CC[CH]NCC1CC1 + [H]          4.014
methoxy          COCNCC1CC1          CO[CH]NCC1CC1 + [H]          4.099
chloro           ClCNCC1CC1          Cl[CH]NCC1CC1 + [H]          4.184
acetoxy          CC(=O)OCNCC1CC1     CC(=O)O[CH]NCC1CC1 + [H]     4.229
bromo            BrCNCC1CC1          Br[CH]NCC1CC1 + [H]          4.244
fluoro           FCNCC1CC1           F[CH]NCC1CC1 + [H]           4.309

substituent    molecule                           product                                    bond dissociation enthalpy (eV)
mercapto       SCOc1cccc(Cc2ccccc2)c1             SCOc1[c]c(Cc2ccccc2)ccc1 + [H]             4.814
amino          NCOc1cccc(Cc2ccccc2)c1             NCOc1[c]c(Cc2ccccc2)ccc1 + [H]             4.827
carboxy        O=C(O)COc1cccc(Cc2ccccc2)c1        O=C(O)COc1[c]c(Cc2ccccc2)ccc1 + [H]        4.834
nitro          O=[N+]([O-])COc1cccc(Cc2ccccc2)c1  O=[N+]([O-])COc1[c]c(Cc2ccccc2)ccc1 + [H]  4.847
cyclopropyl    c1ccc(Cc2cccc(OCC3CC3)c2)cc1       [c]1c(Cc2ccccc2)cccc1OCC1CC1 + [H]         4.852
acetyl         CC(=O)COc1cccc(Cc2ccccc2)c1        CC(=O)COc1[c]c(Cc2ccccc2)ccc1 + [H]        4.853
vinyl          C=CCOc1cccc(Cc2ccccc2)c1           C=CCOc1[c]c(Cc2ccccc2)ccc1 + [H]           4.853
carbamoyl      NC(=O)COc1cccc(Cc2ccccc2)c1        NC(=O)COc1[c]c(Cc2ccccc2)ccc1 + [H]        4.860
ethynyl        C#CCOc1cccc(Cc2ccccc2)c1           C#CCOc1[c]c(Cc2ccccc2)ccc1 + [H]           4.870
hydroxymethyl  OCCOc1cccc(Cc2ccccc2)c1            OCCOc1[c]c(Cc2ccccc2)ccc1 + [H]            4.882
bromo          BrCOc1cccc(Cc2ccccc2)c1            BrCOc1[c]c(Cc2ccccc2)ccc1 + [H]            4.884
isopropyl      CC(C)COc1cccc(Cc2ccccc2)c1         CC(C)COc1[c]c(Cc2ccccc2)ccc1 + [H]         4.886
methyl         CCOc1cccc(Cc2ccccc2)c1             CCOc1[c]c(Cc2ccccc2)ccc1 + [H]             4.894
chloro         ClCOc1cccc(Cc2ccccc2)c1            ClCOc1[c]c(Cc2ccccc2)ccc1 + [H]            4.896
H              COc1cccc(Cc2ccccc2)c1              COc1[c]c(Cc2ccccc2)ccc1 + [H]              4.897
ethyl          CCCOc1cccc(Cc2ccccc2)c1            CCCOc1[c]c(Cc2ccccc2)ccc1 + [H]            4.897
aminomethyl    NCCOc1cccc(Cc2ccccc2)c1            NCCOc1[c]c(Cc2ccccc2)ccc1 + [H]            4.901
methylthio     CSCOc1cccc(Cc2ccccc2)c1            CSCOc1[c]c(Cc2ccccc2)ccc1 + [H]            4.907
methoxy        COCOc1cccc(Cc2ccccc2)c1            COCOc1[c]c(Cc2ccccc2)ccc1 + [H]            4.916
fluoro         FCOc1cccc(Cc2ccccc2)c1             FCOc1[c]c(Cc2ccccc2)ccc1 + [H]             4.929

substituent      molecule              product                       bond dissociation enthalpy (eV)
dimethylamino    CN(C)c1ccccc1         CN(C)c1[c]cccc1 + [H]         4.819
methylthio       CSc1ccccc1            CSc1[c]cccc1 + [H]            4.822
cyclopropyl      c1ccc(C2CC2)cc1       [c]1ccccc1C1CC1 + [H]         4.857
ethyl            CCc1ccccc1            CCc1[c]cccc1 + [H]            4.877
methoxy          COc1ccccc1            COc1[c]cccc1 + [H]            4.879
phenyl           c1ccc(-c2ccccc2)cc1   [c]1ccccc1-c1ccccc1 + [H]     4.880
hydroxymethyl    OCc1ccccc1            OCc1[c]cccc1 + [H]            4.885
mercapto         Sc1ccccc1             Sc1[c]cccc1 + [H]             4.891
amino            Nc1ccccc1             Nc1[c]cccc1 + [H]             4.907
hydroxy          Oc1ccccc1             Oc1[c]cccc1 + [H]             4.910
formyl           O=Cc1ccccc1           O=Cc1[c]cccc1 + [H]           4.915
methoxycarbonyl  COC(=O)c1ccccc1       COC(=O)c1[c]cccc1 + [H]       4.929
carboxy          O=C(O)c1ccccc1        O=C(O)c1[c]cccc1 + [H]        4.936
acetoxy          CC(=O)Oc1ccccc1       CC(=O)Oc1[c]cccc1 + [H]       4.939
bromo            Brc1ccccc1            Brc1[c]cccc1 + [H]            4.944
trifluoromethyl  FC(F)(F)c1ccccc1      FC(F)(F)c1[c]cccc1 + [H]      4.947
chloro           Clc1ccccc1            Clc1[c]cccc1 + [H]            4.963
cyano            N#Cc1ccccc1           N#Cc1[c]cccc1 + [H]           4.966
fluoro           Fc1ccccc1             Fc1[c]cccc1 + [H]             4.995
nitro            O=[N+]([O-])c1ccccc1  O=[N+]([O-])c1[c]cccc1 + [H]  5.011